# Proton affinities of CCc1cncc(S(C)(=O)=O)c1, computed (isolated molecules, 298.15 K, ±2 kJ/mol)

| ion formed | atom | proton affinity (kJ/mol) |
| --- | --- | --- |
| CCc1c[nH+]cc(S(C)(=O)=O)c1 | N | 913.0 |
| CCc1cncc(S(C)(=O)=[OH+])c1 | O | 815.9 |